Conformers (calculated, gas phase, atoms numbered as in the SMILES, hydrogens last, ±0.004 eV):

**CC(=O)c1cnc2[nH]nc([C@](Cn3cncn3)(NO)B(O)O)c2n1**

{"conformer": "1", "shape": "C1-C2-C4-C5 -177°; N9-C10-C11-C12 123°; C10-C11-C12-N13 -61°; C11-C12-N13-C14 -90°; C10-C11-N18-O19 168°", "delta_e_ev": 0.000}
{"conformer": "2", "shape": "C1-C2-C4-C5 -179°; N9-C10-C11-C12 136°; C10-C11-C12-N13 -172°; C11-C12-N13-C14 105°; C10-C11-N18-O19 63°; hydrogen bond O21-H···N17 1.80 Å", "delta_e_ev": 0.003}
{"conformer": "3", "shape": "C1-C2-C4-C5 -179°; N9-C10-C11-C12 25°; C10-C11-C12-N13 168°; C11-C12-N13-C14 -115°; C10-C11-N18-O19 -78°; hydrogen bond N18-H···N17 2.15 Å; hydrogen bond O21-H···O19 1.91 Å", "delta_e_ev": 0.036}
{"conformer": "4", "shape": "C1-C2-C4-C5 180°; N9-C10-C11-C12 -107°; C10-C11-C12-N13 58°; C11-C12-N13-C14 86°; C10-C11-N18-O19 169°; hydrogen bond O21-H···O19 1.97 Å; hydrogen bond O22-H···N9 1.90 Å", "delta_e_ev": 0.093}
{"conformer": "5", "shape": "C1-C2-C4-C5 -177°; N9-C10-C11-C12 152°; C10-C11-C12-N13 -64°; C11-C12-N13-C14 99°; C10-C11-N18-O19 50°; hydrogen bond O19-H···N17 2.07 Å", "delta_e_ev": 0.290}

**CO[C@](NCCO)(Nc1nncs1)c1nnn[nH]1**

{"conformer": "1", "shape": "C1-O2-C3-N4 177°; O2-C3-N4-C5 -167°; C3-N4-C5-C6 -147°; N4-C5-C6-O7 64°; C5-C6-O7-H27 -178°; hydrogen bond N18-H···O7 1.96 Å", "delta_e_ev": 0.000}
{"conformer": "2", "shape": "C1-O2-C3-N4 -70°; O2-C3-N4-C5 -174°; C3-N4-C5-C6 118°; N4-C5-C6-O7 -62°; C5-C6-O7-H27 176°; hydrogen bond N8-H···O7 2.00 Å; hydrogen bond N18-H···N10 1.90 Å", "delta_e_ev": 0.058}
{"conformer": "3", "shape": "C1-O2-C3-N4 -70°; O2-C3-N4-C5 -50°; C3-N4-C5-C6 85°; N4-C5-C6-O7 54°; C5-C6-O7-H27 177°; hydrogen bond N18-H···N10 2.10 Å", "delta_e_ev": 0.113}
{"conformer": "4", "shape": "C1-O2-C3-N4 180°; O2-C3-N4-C5 46°; C3-N4-C5-C6 146°; N4-C5-C6-O7 -53°; C5-C6-O7-H27 -39°; hydrogen bond N4-H···O7 2.22 Å; hydrogen bond O7-H···N15 2.16 Å; hydrogen bond N18-H···N10 1.87 Å", "delta_e_ev": 0.126}
{"conformer": "5", "shape": "C1-O2-C3-N4 -175°; O2-C3-N4-C5 68°; C3-N4-C5-C6 -164°; N4-C5-C6-O7 60°; C5-C6-O7-H27 -41°; hydrogen bond N18-H···N10 1.96 Å", "delta_e_ev": 0.161}

**C[Si](C)(C)N1CO[C@H](OC(=O)c2nnco2)[C@H](O)[C@@H]1CN**

{"conformer": "1", "shape": "C1-Si2-N5-C6 7°; O7-C8-O9-C10 169°; C8-O9-C10-O11 -4°; O9-C10-C12-N13 -1°; C8-C17-O18-H36 -154°; hydrogen bond O18-H···N21 1.87 Å", "delta_e_ev": 0.000}
{"conformer": "2", "shape": "C1-Si2-N5-C6 -78°; O7-C8-O9-C10 75°; C8-O9-C10-O11 6°; O9-C10-C12-N13 1°; C8-C17-O18-H36 51°; hydrogen bond N21-H···O18 2.24 Å", "delta_e_ev": 0.050}
{"conformer": "3", "shape": "C1-Si2-N5-C6 28°; O7-C8-O9-C10 81°; C8-O9-C10-O11 3°; O9-C10-C12-N13 -2°; C8-C17-O18-H36 -58°; Si2 on N5 equatorial; O9 on C8 equatorial; O18 on C17 axial; C20 on C19 equatorial", "delta_e_ev": 0.087}
{"conformer": "4", "shape": "C1-Si2-N5-C6 -82°; O7-C8-O9-C10 159°; C8-O9-C10-O11 1°; O9-C10-C12-N13 -177°; C8-C17-O18-H36 172°; hydrogen bond O18-H···N21 2.11 Å", "delta_e_ev": 0.088}
{"conformer": "5", "shape": "C1-Si2-N5-C6 22°; O7-C8-O9-C10 164°; C8-O9-C10-O11 0°; O9-C10-C12-N13 1°; C8-C17-O18-H36 -56°; Si2 on N5 equatorial; O9 on C8 equatorial; O18 on C17 axial; C20 on C19 equatorial", "delta_e_ev": 0.114}

**C[Si](C)(C)N1CO[C@H](OC(=O)c2nnco2)[C@@H](O)[C@@H]1CN**

{"conformer": "1", "shape": "C1-Si2-N5-C6 -83°; O7-C8-O9-C10 151°; C8-O9-C10-O11 1°; O9-C10-C12-N13 175°; C8-C17-O18-H36 59°; Si2 on N5 axial; O9 on C8 axial; O18 on C17 axial; C20 on C19 axial", "delta_e_ev": 0.000}
{"conformer": "2", "shape": "C1-Si2-N5-C6 -178°; O7-C8-O9-C10 86°; C8-O9-C10-O11 4°; O9-C10-C12-N13 -171°; C8-C17-O18-H36 69°; Si2 on N5 equatorial; O9 on C8 axial; O18 on C17 axial; C20 on C19 axial", "delta_e_ev": 0.000}
{"conformer": "3", "shape": "C1-Si2-N5-C6 44°; O7-C8-O9-C10 83°; C8-O9-C10-O11 2°; O9-C10-C12-N13 -176°; C8-C17-O18-H36 178°; hydrogen bond O18-H···N21 2.01 Å", "delta_e_ev": 0.043}
{"conformer": "4", "shape": "C1-Si2-N5-C6 -53°; O7-C8-O9-C10 151°; C8-O9-C10-O11 1°; O9-C10-C12-N13 -7°; C8-C17-O18-H36 -64°; Si2 on N5 axial; O9 on C8 axial; O18 on C17 axial; C20 on C19 axial", "delta_e_ev": 0.050}
{"conformer": "5", "shape": "C1-Si2-N5-C6 -148°; O7-C8-O9-C10 -61°; C8-O9-C10-O11 -4°; O9-C10-C12-N13 -2°; C8-C17-O18-H36 173°; hydrogen bond O18-H···N21 1.98 Å", "delta_e_ev": 0.102}

**NS(=O)(=O)[C@H](O)[C@H]1CC[C@H]2CCCCN[C@H]2NC1**

{"conformer": "1", "shape": "H19-N1-S2-O3 -71°; N1-S2-C5-O6 65°; S2-C5-O6-H22 50°; S2-C5-C7-C8 -58°; hydrogen bond N1-H···N17 1.91 Å; hydrogen bond O6-H···O4 2.29 Å", "delta_e_ev": 0.000}
{"conformer": "2", "shape": "H19-N1-S2-O3 172°; N1-S2-C5-O6 -51°; S2-C5-O6-H22 -70°; S2-C5-C7-C8 -178°", "delta_e_ev": 0.028}
{"conformer": "3", "shape": "H19-N1-S2-O3 -39°; N1-S2-C5-O6 73°; S2-C5-O6-H22 41°; S2-C5-C7-C8 -57°; hydrogen bond N1-H···N17 2.27 Å; hydrogen bond O6-H···O3 2.24 Å", "delta_e_ev": 0.064}
{"conformer": "4", "shape": "H19-N1-S2-O3 52°; N1-S2-C5-O6 79°; S2-C5-O6-H22 42°; S2-C5-C7-C8 -48°; hydrogen bond N1-H···N15 2.02 Å; hydrogen bond O6-H···O3 2.13 Å", "delta_e_ev": 0.091}
{"conformer": "5", "shape": "H19-N1-S2-O3 -2°; N1-S2-C5-O6 69°; S2-C5-O6-H22 49°; S2-C5-C7-C8 -57°; hydrogen bond O6-H···O4 2.25 Å", "delta_e_ev": 0.099}

**NS(=O)(=O)[C@H](O)[C@H]1CC[C@H]2CCCCN[C@@H]2NC1**

{"conformer": "1", "shape": "H19-N1-S2-O3 -63°; N1-S2-C5-O6 78°; S2-C5-O6-H22 43°; S2-C5-C7-C8 -54°; hydrogen bond N1-H···N17 2.10 Å; hydrogen bond O6-H···O4 2.19 Å", "delta_e_ev": 0.000}
{"conformer": "2", "shape": "H19-N1-S2-O3 138°; N1-S2-C5-O6 74°; S2-C5-O6-H22 48°; S2-C5-C7-C8 -179°; hydrogen bond O6-H···O4 2.21 Å", "delta_e_ev": 0.004}
{"conformer": "3", "shape": "H19-N1-S2-O3 158°; N1-S2-C5-O6 65°; S2-C5-O6-H22 50°; S2-C5-C7-C8 -58°; hydrogen bond N1-H···N17 1.90 Å; hydrogen bond O6-H···O3 2.28 Å", "delta_e_ev": 0.024}
{"conformer": "4", "shape": "H19-N1-S2-O3 -51°; N1-S2-C5-O6 -66°; S2-C5-O6-H22 -57°; S2-C5-C7-C8 59°", "delta_e_ev": 0.044}